# Calculated bond lengths and angles (isolated molecules, atoms numbered as in the SMILES, hydrogens last)

## O/N=C/[C@]1(C(F)(F)F)C[C@H](C(F)(F)F)C1

bond,length (Å)
O1-N2,1.394
N2=C3,1.272
C3-C4,1.493
C4-C5,1.512
C5-F6,1.340
C5-F7,1.335
C5-F8,1.340
C4-C9,1.547
C9-C10,1.544
C10-C11,1.498
C11-F12,1.340
C11-F13,1.338
C11-F14,1.339
C10-C15,1.543
C15-C4,1.559

angle,value (degrees)
O1-N2-C3,110.7
N2-C3-C4,119.4
C3-C4-C5,109.3
C3-C4-C9,118.1
C3-C4-C15,115.9
C5-C4-C9,112.0
C5-C4-C15,111.1
C9-C4-C15,89.2
C4-C5-F6,111.4
C4-C5-F7,111.7
C4-C5-F8,111.8
F6-C5-F7,107.5
F6-C5-F8,107.0
F7-C5-F8,107.2

## O/N=C/[C@@]1(C(F)(F)F)OCCCS1

bond,length (Å)
O1-N2,1.391
N2=C3,1.269
C3-C4,1.507
C4-C5,1.548
C5-F6,1.327
C5-F7,1.339
C5-F8,1.337
C4-O9,1.402
O9-C10,1.431
C10-C11,1.513
C11-C12,1.518
C12-S13,1.812
S13-C4,1.821

angle,value (degrees)
O1-N2-C3,111.0
N2-C3-C4,119.8
C3-C4-C5,106.9
C3-C4-O9,103.8
C3-C4-S13,109.3
C5-C4-O9,110.4
C5-C4-S13,110.8
O9-C4-S13,115.0
C4-C5-F6,111.3
C4-C5-F7,112.8
C4-C5-F8,110.2
F6-C5-F7,107.5
F6-C5-F8,107.8
F7-C5-F8,107.0